Computed bonds broken and formed (gas phase, 298.15 K, bond dissociation enthalpies in kJ/mol, ±2 kJ/mol)

O=[N+]([O-])CNS(=O)(=O)CO + hydrogen chloride, Cl → O=[N+]([O-])CNS(=O)(=O)CCl + water, O: ΔH -4 kJ/mol
  broken: C-O in O=[N+]([O-])CNS(=O)(=O)CO 403, Cl-H in hydrogen chloride, Cl 431
  formed: C-Cl in O=[N+]([O-])CNS(=O)(=O)CCl 342, O-H in water, O 496

O=[N+]([O-])CNS(=O)(=O)Cc1ccccc1 + hydrogen peroxide, OO → O=[N+]([O-])CNO + O=S(=O)(O)Cc1ccccc1: ΔH -123 kJ/mol
  broken: N-S in O=[N+]([O-])CNS(=O)(=O)Cc1ccccc1 312, O-O in hydrogen peroxide, OO 210
  formed: N-O in O=[N+]([O-])CNO 267, S-O in O=S(=O)(O)Cc1ccccc1 378

O=[N+]([O-])CS(=O)(=O)NCC(F)(F)F + methane, C → CS(=O)(=O)C[N+](=O)[O-] + NCC(F)(F)F: ΔH 19 kJ/mol
  broken: S-N in O=[N+]([O-])CS(=O)(=O)NCC(F)(F)F 325, C-H in methane, C 438
  formed: S-C in CS(=O)(=O)C[N+](=O)[O-] 312, N-H in NCC(F)(F)F 432